**Enthalpies of isomers (computed, gas phase, 298.15 K, from a machine-learned potential, ±0.2 kcal/mol)**

**C7H11FOS3**

isomer: ΔH relative to the lowest isomer listed (kcal/mol)
CC(=O)[C@@]1(S)CSC[C@](F)(S)C1: 0.0
CC(=O)[C@@]1(S)CSC[C@@](F)(S)C1: 2.2

**C11H19NOS**

O/N=C/[C@H]1C[C@@H]2C[C@@H](CS)CC[C@H]2C1: 0.8
O/N=C/[C@@H]1C[C@H]2CC[C@@H](CS)C[C@H]2C1: 2.8
O/N=C/[C@@H]1C[C@@H]2CC[C@@H](CS)C[C@@H]2C1: 0.0
O/N=C/[C@@H]1C[C@@H]2C[C@@H](CS)CC[C@H]2C1: 0.8

**C13H18B2N2O6S**

N#CN(Cc1cccs1)[C@@H]1CCC[C@@](B(O)O)(C(=O)O)[C@H]1B(O)O: 0.1
N#CN(Cc1cccs1)[C@@H]1CCC[C@](B(O)O)(C(=O)O)[C@@H]1B(O)O: 0.0
N#CN(Cc1cccs1)[C@@H]1CCC[C@](B(O)O)(C(=O)O)[C@H]1B(O)O: 1.1
N#CN(Cc1cccs1)[C@@H]1CCC[C@@](B(O)O)(C(=O)O)[C@@H]1B(O)O: 3.0

**C16H22N2O3**

CC(C)[C@@H]1C[C@@]1(OCC(C)(C)C#N)C(=O)Nc1ccoc1: 0.0
CC(C)[C@@H]1C[C@]1(OCC(C)(C)C#N)C(=O)Nc1ccoc1: 1.5

**C7H13F3NO3PS**

CP(C)[C@@H]1C[C@@H](OC(F)(F)F)[C@@H]1S(N)(=O)=O: 2.6
CP(C)[C@@H]1C[C@H](OC(F)(F)F)[C@H]1S(N)(=O)=O: 0.0
CP(C)[C@@H]1C[C@H](OC(F)(F)F)[C@@H]1S(N)(=O)=O: 3.4
CP(C)[C@@H]1C[C@@H](OC(F)(F)F)[C@H]1S(N)(=O)=O: 2.2

**C6H12O3SSi**

C=C(CO/C=C\[SiH3])S(C)(=O)=O: 1.1
C=C(CO/C=C/[SiH3])S(C)(=O)=O: 0.0